Computed acidities (gas phase, 298.15 K, ±0.5 kcal/mol)

**CC(=O)Oc1ccc(C)cn1**

ion formed: atom; deprotonation enthalpy (kcal/mol)
- [CH2-]C(=O)Oc1ccc(C)cn1: C; 360.6

**N#Cc1c[nH]c(-c2ccccc2)n1**

- N#Cc1c[n-]c(-c2ccccc2)n1: N; 324.7

**CC(O)=Cc1ccncc1**

- CC([O-])=Cc1ccncc1: O; 334.8

**N#CCCSC(=O)CC1CCC1**

- N#CCCSC(=O)[CH-]C1CCC1: C; 348.9

**CC(=O)NC=CCOO**

- CC(=O)[N-]C=CCOO: N; 343.9
- CC(=O)NC=CCO[O-]: O; 357.3
- [CH2-]C(=O)NC=CCOO: C; 361.3

**O=CC1CCC(C(=O)O)CC1**

- O=CC1CCC(C(=O)[O-])CC1: O; 340.4
- O=C[C-]1CCC(C(=O)O)CC1: C; 359.2
- O=CC1CC[C-](C(=O)O)CC1: C; 362.4